Au12 clusters (from a machine-learned potential, ±0.5 kcal/mol), calculated

| isomer | shape | relative energy (kcal/mol) |
| --- | --- | --- |
| A | compact | 0 |
| B | compact | 4 |
| C | compact | 4 |
| D | compact | 5 |
| E | compact | 6 |

Isomer A (Å):
Au (3.42, 0.14, -0.16); Au (-1.47, -0.90, 1.55); Au (1.88, 2.10, 0.51); Au (-0.33, 1.41, 2.04); Au (-0.63, 2.13, -0.69); Au (0.09, 3.94, 1.18); Au (-2.98, -2.36, -0.14); Au (1.20, -0.67, 1.30); Au (0.92, 0.03, -1.36); Au (2.22, -2.33, -0.67); Au (-1.75, -0.19, -1.18); Au (-0.35, -2.48, -0.44)

Isomer B (Å):
atom,x,y,z
Au,-1.488,0.763,-1.712
Au,-0.601,-1.792,1.189
Au,0.835,1.438,-0.673
Au,-3.460,-0.962,-2.476
Au,-3.000,-0.816,0.071
Au,1.680,-0.037,1.419
Au,3.160,0.128,-0.978
Au,1.348,-1.814,-0.580
Au,-1.031,0.917,1.110
Au,-1.059,-1.947,-1.636
Au,1.004,-0.263,-2.757
Au,-2.633,-0.684,2.632

Isomer C (Å):
atom,x,y,z
Au,0.527,-1.053,-0.244
Au,-3.003,-0.262,-1.492
Au,1.016,1.647,-0.859
Au,-3.048,-2.914,-1.039
Au,-0.109,3.483,0.595
Au,-0.618,0.065,-2.517
Au,-3.384,1.015,1.044
Au,-1.789,2.034,-0.983
Au,-0.627,0.909,1.318
Au,-1.838,-1.389,0.819
Au,-4.555,-1.300,0.509
Au,2.073,-0.234,-2.322

---

Cu clusters, the lowest found of each size (errors not measured)

cluster	shape	neighbours per atom	energy per atom above Cu16 (eV)
Cu4	flat	2.5	0.82
Cu6	flat	3.0	0.52
Cu8	round	4.5	0.28
Cu10	long	5.2	0.21
Cu12	compact	5.7	0.13
Cu14	flattened	6.0	0.04
Cu16	compact	6.4	0.00

---

Ge7 clusters (machine-learned potential, ±0.05 eV)

isomer: A, B, C, D, E
shape: compact, flattened, compact, long, compact
relative energy (eV): 0.0, 1.0, 1.1, 1.5, 1.5

Isomer A (Å):
Ge -0.460 1.180 -1.625
Ge -0.432 -1.441 -1.518
Ge 1.980 0.028 1.653
Ge 1.730 -0.082 -0.950
Ge 1.029 2.088 0.334
Ge 1.077 -2.153 0.508
Ge -0.453 -0.038 0.691

Isomer B (Å):
Ge (0.47, 1.58, 0.51); Ge (-1.60, -0.42, 0.89); Ge (-1.90, 1.90, 0.38); Ge (2.36, 0.60, -0.60); Ge (-0.46, 0.05, -1.52); Ge (-0.89, -2.53, -0.01); Ge (1.11, -1.25, 0.26)

Isomer C (Å):
Ge -0.639 2.798 2.079
Ge -0.540 -1.917 -0.109
Ge -0.856 0.130 1.639
Ge -0.831 2.077 -0.246
Ge -2.164 -0.027 -0.611
Ge 1.412 1.410 1.509
Ge 0.756 0.105 -0.542